Computed geometry and vibrations (isolated molecules, Å, at the energy minimum)

[SiH3][C@@H]1O[C@@H]1Cl, C2H5ClOSi

Frequencies (harmonic, cm-1): 62, 157, 222, 392, 398, 566, 658, 687, 789, 812, 934, 953, 964, 969, 1091, 1134, 1269, 1323, 1381, 2262, 2266, 2305, 3107, 3180
Zero-point energy: 39.9 kcal/mol
Entropy at 298.15 K (vibrations below 60 cm^-1 counted as 60): 336.1 J/(mol K)
Rotational constants (GHz): 5.012, 2.218, 1.701

10
[SiH3][C@@H]1O[C@@H]1Cl C2H5ClOSi
H 0.5064 1.3258 1.8653
C 0.7258 -0.8963 -0.9734
O -0.6221 -0.8254 -1.2928
H -1.7005 1.6902 0.9898
Cl 1.1988 -2.0512 0.2638
H -1.0791 -0.5102 1.7680
H 0.1553 1.1593 -1.3042
C 0.0029 0.3255 -0.6234
Si -0.6033 0.7131 1.1114
H 1.4159 -0.9307 -1.8045

[SiH3][C@@H]1O[C@H]1S, C2H6OSSi

Frequencies (harmonic, cm-1): 119, 142, 178, 218, 295, 398, 585, 616, 729, 785, 849, 909, 939, 943, 960, 966, 1102, 1126, 1256, 1307, 1402, 2258, 2268, 2274, 2708, 3106, 3134
Zero-point energy: 45.1 kcal/mol
Entropy at 298.15 K (vibrations below 60 cm^-1 counted as 60): 343.7 J/(mol K)
Rotational constants (GHz): 9.975, 1.405, 1.326

11
[SiH3][C@@H]1O[C@H]1S C2H6OSSi
H -2.0618 0.2765 1.9167
H -1.1731 2.0385 0.5174
C -0.0368 -0.4021 0.1959
O 1.1747 0.0193 0.9015
H 1.9379 -1.9657 -0.9474
S 2.2345 -0.7884 -1.5085
Si -1.5577 0.6175 0.5747
H -0.1238 -1.4836 0.1310
H -2.6014 0.3275 -0.4274
H 1.0846 1.1929 -0.8534
C 1.1229 0.1676 -0.5005